Bond dissociation enthalpies of COC1CC(=O)N(F)C1 (computed, isolated molecules, 298.15 K, machine-learned potential, ±0.5 kcal/mol)

| bond | radicals formed | bond dissociation enthalpy (kcal/mol) |
| --- | --- | --- |
| C-H | [CH2]OC1CC(=O)N(F)C1 + [H] | 96.9 |
| C-H | COC1[CH]C(=O)N(F)C1 + [H] | 96.5 |
| C-H | CO[C]1CC(=O)N(F)C1 + [H] | 95.9 |
| C-H | COC1[CH]N(F)C(=O)C1 + [H] | 95.5 |
| C-O | [CH3] + [O]C1CC(=O)N(F)C1 | 85.3 |
| C-O | C[O] + O=C1C[CH]CN1F | 85.3 |
| F-N | COC1C[N]C(=O)C1 + [F] | 69.7 |